Computed electron affinities of radicals (isolated molecules, 298.15 K, ±0.019 eV):

| radical | anion | electron affinity (eV) |
| --- | --- | --- |
| CC([CH]C#N)=[N+]=[N-] | CC([CH-]C#N)=[N+]=[N-] | 1.343 |
| CC([CH]C(=O)O)=[N+]=[N-] | CC([CH-]C(=O)O)=[N+]=[N-] | 1.457 |
| CC(C[NH])=[N+]=[N-] | CC(C[NH-])=[N+]=[N-] | 1.294 |
| CC(C[O])=[N+]=[N-] | CC(C[O-])=[N+]=[N-] | 2.244 |